Bond lengths and angles (computed, isolated molecules, atoms numbered as in the SMILES, hydrogens last):

**c1cnc2c(c1)CN[C@@H](C[C@H]1CCNC1)CCC2**

{"bond": "C1:C2", "length_angstrom": 1.388}
{"bond": "C2:N3", "length_angstrom": 1.331}
{"bond": "N3:C4", "length_angstrom": 1.344}
{"bond": "C4:C5", "length_angstrom": 1.404}
{"bond": "C5:C6", "length_angstrom": 1.395}
{"bond": "C5-C7", "length_angstrom": 1.531}
{"bond": "C7-N8", "length_angstrom": 1.443}
{"bond": "N8-C9", "length_angstrom": 1.459}
{"bond": "C9-C10", "length_angstrom": 1.526}
{"bond": "C10-C11", "length_angstrom": 1.521}
{"bond": "C11-C12", "length_angstrom": 1.539}
{"bond": "C12-C13", "length_angstrom": 1.549}
{"bond": "C13-N14", "length_angstrom": 1.470}
{"bond": "N14-C15", "length_angstrom": 1.462}
{"bond": "C9-C16", "length_angstrom": 1.534}
{"bond": "C16-C17", "length_angstrom": 1.526}
{"bond": "C17-C18", "length_angstrom": 1.536}
{"bond": "C6:C1", "length_angstrom": 1.383}
{"bond": "C15-C11", "length_angstrom": 1.532}
{"bond": "C18-C4", "length_angstrom": 1.506}
{"bond": "C1-H19", "length_angstrom": 1.080}
{"bond": "C2-H20", "length_angstrom": 1.083}
{"bond": "C6-H21", "length_angstrom": 1.084}
{"bond": "C7-H22", "length_angstrom": 1.093}
{"bond": "C7-H23", "length_angstrom": 1.094}
{"bond": "N8-H24", "length_angstrom": 1.007}
{"bond": "C9-H25", "length_angstrom": 1.097}
{"bond": "C10-H26", "length_angstrom": 1.095}
{"bond": "C10-H27", "length_angstrom": 1.096}
{"bond": "C11-H28", "length_angstrom": 1.092}
{"bond": "C12-H29", "length_angstrom": 1.089}
{"bond": "C12-H30", "length_angstrom": 1.091}
{"bond": "C13-H31", "length_angstrom": 1.090}
{"bond": "C13-H32", "length_angstrom": 1.088}
{"bond": "N14-H33", "length_angstrom": 1.013}
{"bond": "C15-H34", "length_angstrom": 1.088}
{"bond": "C15-H35", "length_angstrom": 1.096}
{"bond": "C16-H36", "length_angstrom": 1.092}
{"bond": "C16-H37", "length_angstrom": 1.093}
{"bond": "C17-H38", "length_angstrom": 1.092}
{"bond": "C17-H39", "length_angstrom": 1.092}
{"bond": "C18-H40", "length_angstrom": 1.088}
{"bond": "C18-H41", "length_angstrom": 1.088}

{"angle": "C2-C1-C6", "value_degrees": 117.6}
{"angle": "C1-C2-N3", "value_degrees": 123.0}
{"angle": "C2-N3-C4", "value_degrees": 119.3}
{"angle": "N3-C4-C5", "value_degrees": 122.1}
{"angle": "N3-C4-C18", "value_degrees": 113.6}
{"angle": "C5-C4-C18", "value_degrees": 124.3}
{"angle": "C4-C5-C6", "value_degrees": 117.2}
{"angle": "C4-C5-C7", "value_degrees": 127.7}
{"angle": "C6-C5-C7", "value_degrees": 115.1}
{"angle": "C5-C6-C1", "value_degrees": 120.8}
{"angle": "C5-C7-N8", "value_degrees": 122.4}
{"angle": "C7-N8-C9", "value_degrees": 117.9}
{"angle": "N8-C9-C10", "value_degrees": 108.3}
{"angle": "N8-C9-C16", "value_degrees": 116.2}

**COc1cn([C@@H](CO)OC(F)(F)F)nc1SC**

{"bond": "C1-O2", "length_angstrom": 1.417}
{"bond": "O2-C3", "length_angstrom": 1.347}
{"bond": "C3:C4", "length_angstrom": 1.373}
{"bond": "C4:N5", "length_angstrom": 1.366}
{"bond": "N5-C6", "length_angstrom": 1.423}
{"bond": "C6-C7", "length_angstrom": 1.521}
{"bond": "C7-O8", "length_angstrom": 1.403}
{"bond": "C6-O9", "length_angstrom": 1.447}
{"bond": "O9-C10", "length_angstrom": 1.338}
{"bond": "C10-F11", "length_angstrom": 1.341}
{"bond": "C10-F12", "length_angstrom": 1.317}
{"bond": "C10-F13", "length_angstrom": 1.339}
{"bond": "N5:N14", "length_angstrom": 1.356}
{"bond": "N14:C15", "length_angstrom": 1.326}
{"bond": "C15-S16", "length_angstrom": 1.740}
{"bond": "S16-C17", "length_angstrom": 1.799}
{"bond": "C15:C3", "length_angstrom": 1.418}
{"bond": "C1-H18", "length_angstrom": 1.084}
{"bond": "C1-H19", "length_angstrom": 1.092}
{"bond": "C1-H20", "length_angstrom": 1.092}
{"bond": "C4-H21", "length_angstrom": 1.074}
{"bond": "C6-H22", "length_angstrom": 1.088}
{"bond": "C7-H23", "length_angstrom": 1.090}
{"bond": "C7-H24", "length_angstrom": 1.087}
{"bond": "O8-H25", "length_angstrom": 0.963}
{"bond": "C17-H26", "length_angstrom": 1.086}
{"bond": "C17-H27", "length_angstrom": 1.087}
{"bond": "C17-H28", "length_angstrom": 1.086}

{"angle": "C1-O2-C3", "value_degrees": 113.8}
{"angle": "O2-C3-C4", "value_degrees": 131.3}
{"angle": "O2-C3-C15", "value_degrees": 123.2}
{"angle": "C4-C3-C15", "value_degrees": 105.5}
{"angle": "C3-C4-N5", "value_degrees": 106.1}
{"angle": "C4-N5-C6", "value_degrees": 127.7}
{"angle": "C4-N5-N14", "value_degrees": 112.3}
{"angle": "C6-N5-N14", "value_degrees": 119.8}
{"angle": "N5-C6-C7", "value_degrees": 111.5}
{"angle": "N5-C6-O9", "value_degrees": 111.1}
{"angle": "C7-C6-O9", "value_degrees": 105.4}
{"angle": "C6-C7-O8", "value_degrees": 111.6}
{"angle": "C6-O9-C10", "value_degrees": 115.6}
{"angle": "O9-C10-F11", "value_degrees": 112.7}

**O/N=C/c1c(/C(=C/NO)C(F)(F)F)ncc2cnnnc12**

{"bond": "O1-N2", "length_angstrom": 1.390}
{"bond": "N2=C3", "length_angstrom": 1.276}
{"bond": "C3-C4", "length_angstrom": 1.466}
{"bond": "C4:C5", "length_angstrom": 1.394}
{"bond": "C5-C6", "length_angstrom": 1.475}
{"bond": "C6=C7", "length_angstrom": 1.347}
{"bond": "C7-N8", "length_angstrom": 1.376}
{"bond": "N8-O9", "length_angstrom": 1.416}
{"bond": "C6-C10", "length_angstrom": 1.499}
{"bond": "C10-F11", "length_angstrom": 1.346}
{"bond": "C10-F12", "length_angstrom": 1.348}
{"bond": "C10-F13", "length_angstrom": 1.331}
{"bond": "C5:N14", "length_angstrom": 1.368}
{"bond": "N14:C15", "length_angstrom": 1.309}
{"bond": "C15:C16", "length_angstrom": 1.410}
{"bond": "C16:C17", "length_angstrom": 1.407}
{"bond": "C17:N18", "length_angstrom": 1.309}
{"bond": "N18:N19", "length_angstrom": 1.373}
{"bond": "N19:N20", "length_angstrom": 1.285}
{"bond": "N20:C21", "length_angstrom": 1.374}
{"bond": "C21:C4", "length_angstrom": 1.416}
{"bond": "C21:C16", "length_angstrom": 1.391}
{"bond": "O1-H22", "length_angstrom": 0.960}
{"bond": "C3-H23", "length_angstrom": 1.084}
{"bond": "C7-H24", "length_angstrom": 1.080}
{"bond": "N8-H25", "length_angstrom": 1.011}
{"bond": "O9-H26", "length_angstrom": 0.961}
{"bond": "C15-H27", "length_angstrom": 1.084}
{"bond": "C17-H28", "length_angstrom": 1.084}

{"angle": "O1-N2-C3", "value_degrees": 110.5}
{"angle": "N2-C3-C4", "value_degrees": 118.7}
{"angle": "C3-C4-C5", "value_degrees": 124.9}
{"angle": "C3-C4-C21", "value_degrees": 118.2}
{"angle": "C5-C4-C21", "value_degrees": 116.9}
{"angle": "C4-C5-C6", "value_degrees": 124.1}
{"angle": "C4-C5-N14", "value_degrees": 122.2}
{"angle": "C6-C5-N14", "value_degrees": 113.7}
{"angle": "C5-C6-C7", "value_degrees": 118.8}
{"angle": "C5-C6-C10", "value_degrees": 121.7}
{"angle": "C7-C6-C10", "value_degrees": 119.2}
{"angle": "C6-C7-N8", "value_degrees": 126.5}
{"angle": "C7-N8-O9", "value_degrees": 111.7}
{"angle": "C6-C10-F11", "value_degrees": 113.0}